**Bonds broken and formed, computed (isolated molecules, 298.15 K, bond dissociation enthalpies in kcal/mol, ±0.5 kcal/mol)**

Nc1ccc(CC=NO)cc1 + CCl → C + Nc1ccc(CC=NO)cc1Cl
Broken: H-C in Nc1ccc(CC=NO)cc1 113.1, C-Cl in CCl 83.6
Formed: H-C in C 104.7, C-Cl in Nc1ccc(CC=NO)cc1Cl 98.5
ΔH = 196.7 - 203.2 = -6.5 kcal/mol

O=C(O)C(CF)=NO + OO → ON=C(O)CF + O=C(O)O
Broken: C-C in O=C(O)C(CF)=NO 94.8, O-O in OO 50.1
Formed: C-O in ON=C(O)CF 112.8, C-O in O=C(O)O 111.2
ΔH = 144.9 - 224.0 = -79.1 kcal/mol

O=C(O)CCC=NO + Cl → O=C(O)CCl + CC=NO
Broken: C-C in O=C(O)CCC=NO 71.9, Cl-H in Cl 103.0
Formed: C-Cl in O=C(O)CCl 75.9, C-H in CC=NO 87.8
ΔH = 174.9 - 163.7 = 11.2 kcal/mol